Conformers (computed, gas phase, atoms numbered as in the SMILES, hydrogens last, ±0.4 kJ/mol)

COC(=O)[C@H]1CCC=C[C@@H]1S

| conformer | shape | relative energy (kJ/mol) |
| --- | --- | --- |
| 1 | C1-O2-C3-O4 0°; O2-C3-C5-C6 78°; C9-C10-S11-H23 163° | 0.0 |
| 2 | C1-O2-C3-O4 0°; O2-C3-C5-C6 -166°; C9-C10-S11-H23 -47° | 2.9 |
| 3 | C1-O2-C3-O4 2°; O2-C3-C5-C6 -78°; C9-C10-S11-H23 -61° | 3.4 |
| 4 | C1-O2-C3-O4 0°; O2-C3-C5-C6 101°; C9-C10-S11-H23 72° | 5.5 |

CC(=O)O[C@@H]1C=C[C@H](Cc2ccccc2)C=C1

| conformer | shape | relative energy (kJ/mol) |
| --- | --- | --- |
| 1 | C1-C2-O4-C5 178°; C2-O4-C5-C6 -75°; C7-C8-C9-C10 -61°; C8-C9-C10-C11 -88° | 0.0 |
| 2 | C1-C2-O4-C5 -179°; C2-O4-C5-C6 -158°; C7-C8-C9-C10 62°; C8-C9-C10-C11 77° | 0.9 |
| 3 | C1-C2-O4-C5 -179°; C2-O4-C5-C6 -158°; C7-C8-C9-C10 172°; C8-C9-C10-C11 -77° | 1.1 |
| 4 | C1-C2-O4-C5 179°; C2-O4-C5-C6 -80°; C7-C8-C9-C10 62°; C8-C9-C10-C11 -103° | 1.1 |

COC(=O)/C=C/C=C/Oc1ccccc1

| conformer | shape | relative energy (kJ/mol) |
| --- | --- | --- |
| 1 | C1-O2-C3-O4 0°; O2-C3-C5-C6 180°; C5-C6-C7-C8 180°; C7-C8-O9-C10 -160°; C8-O9-C10-C11 33° | 0.0 |
| 2 | C1-O2-C3-O4 0°; O2-C3-C5-C6 180°; C5-C6-C7-C8 180°; C7-C8-O9-C10 0°; C8-O9-C10-C11 95° | 1.2 |
| 3 | C1-O2-C3-O4 0°; O2-C3-C5-C6 -1°; C5-C6-C7-C8 179°; C7-C8-O9-C10 -159°; C8-O9-C10-C11 34° | 3.2 |
| 4 | C1-O2-C3-O4 0°; O2-C3-C5-C6 -1°; C5-C6-C7-C8 179°; C7-C8-O9-C10 0°; C8-O9-C10-C11 -96° | 4.2 |

COC(=O)/C=C\C=C\Oc1ccccc1

| conformer | shape | relative energy (kJ/mol) |
| --- | --- | --- |
| 1 | C1-O2-C3-O4 0°; O2-C3-C5-C6 178°; C5-C6-C7-C8 -179°; C7-C8-O9-C10 160°; C8-O9-C10-C11 149° | 0.0 |
| 2 | C1-O2-C3-O4 0°; O2-C3-C5-C6 178°; C5-C6-C7-C8 -178°; C7-C8-O9-C10 -2°; C8-O9-C10-C11 -79° | 0.1 |
| 3 | C1-O2-C3-O4 0°; O2-C3-C5-C6 2°; C5-C6-C7-C8 179°; C7-C8-O9-C10 1°; C8-O9-C10-C11 86° | 5.8 |
| 4 | C1-O2-C3-O4 0°; O2-C3-C5-C6 2°; C5-C6-C7-C8 179°; C7-C8-O9-C10 -159°; C8-O9-C10-C11 -150° | 6.4 |

C=Cc1ccc(C(=O)OC)cn1

| conformer | shape | relative energy (kJ/mol) |
| --- | --- | --- |
| 1 | C1-C2-C3-C4 180°; C5-C6-C7-O8 0°; C6-C7-O9-C10 -180° | 0.0 |
| 2 | C1-C2-C3-C4 179°; C5-C6-C7-O8 179°; C6-C7-O9-C10 180° | 1.1 |
| 3 | C1-C2-C3-C4 -6°; C5-C6-C7-O8 -1°; C6-C7-O9-C10 -179° | 3.0 |
| 4 | C1-C2-C3-C4 4°; C5-C6-C7-O8 -179°; C6-C7-O9-C10 180° | 4.3 |

N[C@H](O)CC(=O)COC(F)(F)F

| conformer | shape | relative energy (kJ/mol) |
| --- | --- | --- |
| 1 | H13-N1-C2-O3 57°; N1-C2-O3-H16 173°; N1-C2-C4-C5 -178°; C2-C4-C5-O6 -3°; C4-C5-C7-O8 -3°; hydrogen bond O3-H···O6 2.13 Å | 0.0 |
| 2 | H13-N1-C2-O3 -60°; N1-C2-O3-H16 172°; N1-C2-C4-C5 -179°; C2-C4-C5-O6 0°; C4-C5-C7-O8 -16°; hydrogen bond O3-H···O6 2.14 Å | 1.0 |
| 3 | H13-N1-C2-O3 57°; N1-C2-O3-H16 -65°; N1-C2-C4-C5 63°; C2-C4-C5-O6 17°; C4-C5-C7-O8 -173°; hydrogen bond O3-H···O6 2.15 Å | 5.5 |
| 4 | H13-N1-C2-O3 -62°; N1-C2-O3-H16 178°; N1-C2-C4-C5 -177°; C2-C4-C5-O6 -13°; C4-C5-C7-O8 173°; hydrogen bond O3-H···O6 2.08 Å | 5.7 |
| 5 | H13-N1-C2-O3 -63°; N1-C2-O3-H16 176°; N1-C2-C4-C5 -177°; C2-C4-C5-O6 -10°; C4-C5-C7-O8 176°; hydrogen bond O3-H···O6 2.09 Å | 5.9 |